# Enthalpies of homolysis of O=C(C=CCc1ccccc1)C[N+](=O)[O-], computed (isolated molecules, 298.15 K, machine-learned potential, ±3 kJ/mol)

bond  radicals formed                                            enthalpy of homolysis (kJ/mol)
C-N   [CH2]C(=O)C=CCc1ccccc1 + O=[N+][O-]                        214.4
C-H   O=C(C=C[CH]c1ccccc1)C[N+](=O)[O-] + [H] (hydrogen atom)    328.1
C-C   O=[C]C=CCc1ccccc1 + [CH2][N+](=O)[O-]                      333.9
C-C   [CH2]C=CC(=O)C[N+](=O)[O-] + [c]1ccccc1 (phenyl radical)   356.9
C-C   [CH]=CC(=O)C[N+](=O)[O-] + [CH2]c1ccccc1 (benzyl radical)  378.1
C-H   O=C([CH][N+](=O)[O-])C=CCc1ccccc1 + [H] (hydrogen atom)    401.1
C-C   O=[C]C[N+](=O)[O-] + [CH]=CCc1ccccc1                       416.3
C-H   O=C(C=[C]Cc1ccccc1)C[N+](=O)[O-] + [H] (hydrogen atom)     450.4
C-H   O=C([C]=CCc1ccccc1)C[N+](=O)[O-] + [H] (hydrogen atom)     451.6
C-H   O=C(C=CCc1[c]cccc1)C[N+](=O)[O-] + [H] (hydrogen atom)     472.4
C-H   O=C(C=CCc1c[c]ccc1)C[N+](=O)[O-] + [H] (hydrogen atom)     472.4
C-H   O=C(C=CCc1cc[c]cc1)C[N+](=O)[O-] + [H] (hydrogen atom)     473.1